Reaction enthalpies from bond strengths, calculated (gas phase, 298.15 K, bond dissociation enthalpies in kcal/mol, ±0.5 kcal/mol):

NCC(CCCl)[N+](=O)[O-] + [H][H] (hydrogen) → N (ammonia) + CC(CCCl)[N+](=O)[O-]: ΔH -18.6 kcal/mol
  broken: N-C in NCC(CCCl)[N+](=O)[O-] 87.6, H-H in [H][H] (hydrogen) 104.1
  formed: N-H in N (ammonia) 107.2, C-H in CC(CCCl)[N+](=O)[O-] 103.1

NCC(CCO)CC(=O)O + S (hydrogen sulfide) → OCCS + NCCCC(=O)O: ΔH 3.4 kcal/mol
  broken: C-C in NCC(CCO)CC(=O)O 87.7, S-H in S (hydrogen sulfide) 90.9
  formed: C-S in OCCS 76.5, C-H in NCCCC(=O)O 98.7